Calculated positions (Å) and forces (eV/Å, ±0.009), distorted molecules. Atoms in the order of the SMILES, hydrogens last

**C#CNC(=S)NC=C**

Energy above the relaxed shape: 1.324 eV

atom x y z Fx Fy Fz
C1 0.722 -2.894 0.419 -5.791 -11.709 -2.418
C2 1.195 -1.903 0.646 4.297 9.404 1.540
N3 1.724 -0.676 0.736 -0.311 -0.220 0.381
C4 1.086 0.508 0.485 1.387 -0.202 -0.222
S5 1.867 1.898 0.731 0.945 1.622 0.636
N6 -0.057 0.418 -0.125 -4.795 -5.023 -1.175
C7 -0.950 1.401 -0.475 5.649 3.774 2.171
C8 -2.124 1.302 -0.906 -5.741 -2.686 -2.552
H9 0.216 -3.880 0.213 1.078 1.926 0.467
H10 2.601 -0.545 1.168 0.885 0.020 0.450
H11 -0.560 -0.574 -0.197 1.940 2.467 0.300
H12 -0.465 2.386 -0.297 -0.561 -0.613 -0.290
H13 -2.591 0.297 -1.102 0.569 0.875 0.346
H14 -2.774 2.091 -1.253 0.448 0.365 0.362

**CC(C)(C)C[C@@H](F)c1ccc(N)cc1**

Energy above the relaxed shape: 7.616 eV

atom x y z Fx Fy Fz
C1 2.441 -2.530 0.216 5.689 4.996 7.986
C2 2.130 -1.163 1.106 -1.579 1.842 -7.019
C3 1.596 -1.393 2.400 2.040 1.301 4.878
C4 3.374 -0.162 0.926 -5.060 1.702 4.944
C5 0.884 -0.494 0.297 1.616 -2.915 -6.376
C6 0.098 0.681 0.609 4.797 -1.029 7.366
F7 1.069 1.829 0.651 -2.127 -1.418 0.302
C8 -0.993 0.925 -0.120 -5.567 3.928 -8.353
C9 -2.326 0.635 0.097 -1.043 -2.126 5.217
C10 -3.500 0.887 -0.671 4.625 -3.701 8.559
C11 -3.318 1.370 -1.795 -6.010 2.458 -6.479
N12 -4.434 1.565 -2.618 3.547 -0.151 -2.583
C13 -2.189 1.780 -2.213 12.429 2.549 -2.486
C14 -0.892 1.596 -1.456 -3.460 -1.613 1.108
H15 1.720 -3.152 0.346 -4.429 -4.078 0.269
H16 2.832 -2.309 -0.673 1.144 0.647 -3.469
H17 3.360 -2.780 1.025 -1.948 -0.486 -2.571
H18 2.462 -1.780 3.044 -1.482 -0.130 -0.345
H19 1.350 -0.412 2.920 0.478 -0.759 -0.683
H20 0.674 -1.910 2.521 -0.370 -1.134 -0.344
H21 3.007 0.904 1.504 1.123 -2.833 -1.814
H22 4.065 -0.571 1.587 2.151 -0.532 0.480
H23 3.585 0.039 -0.054 0.836 0.203 -2.217
H24 1.242 -0.396 -0.955 -0.433 0.198 3.202
H25 0.077 -1.245 -0.014 0.973 0.251 1.205
H26 -0.305 0.278 1.703 1.009 2.115 -1.621
H27 -2.466 0.090 1.186 -0.061 1.317 -2.632
H28 -4.370 0.544 -0.338 -3.415 -1.202 1.429
H29 -4.128 2.267 -3.277 -1.207 0.022 -0.230
H30 -5.281 1.666 -2.208 -2.739 0.632 1.349
H31 -1.891 2.233 -3.217 -1.379 -0.611 1.238
H32 0.094 1.761 -1.859 -0.149 0.558 -0.309

**CO[P@@](C)(=O)OCc1ccc(F)cc1**

Energy above the relaxed shape: 2.490 eV

atom x y z Fx Fy Fz
C1 0.097 -0.265 -2.186 -1.028 2.442 0.558
O2 0.940 0.906 -1.916 -0.015 -1.696 -1.642
P3 0.583 1.906 -0.810 4.837 -1.070 3.400
C4 1.854 3.163 -1.123 -3.910 2.739 1.555
O5 -0.770 2.251 -0.572 -3.335 1.226 -0.174
O6 1.173 1.212 0.608 0.936 1.143 -3.034
C7 0.338 0.828 1.680 4.017 -3.712 -0.911
C8 -0.304 -0.479 1.302 -0.659 -1.622 1.293
C9 0.446 -1.754 1.470 -0.979 4.361 -0.603
C10 -0.047 -2.931 1.136 -5.590 1.083 -1.412
C11 -1.434 -2.899 0.712 2.160 -0.885 0.239
F12 -2.064 -4.019 0.347 0.198 -0.562 0.104
C13 -2.131 -1.764 0.596 -4.773 1.398 -0.744
C14 -1.683 -0.493 0.901 7.155 -5.696 1.443
H15 -0.933 0.090 -2.043 0.137 -0.292 -0.662
H16 0.312 -0.637 -3.156 0.176 -0.046 -0.699
H17 0.229 -0.973 -1.437 0.704 -1.371 1.195
H18 2.829 2.896 -1.281 2.192 -1.212 -0.131
H19 1.781 3.931 -0.217 0.179 -1.557 -2.036
H20 1.481 3.658 -2.045 0.308 0.067 0.570
H21 1.109 0.789 2.486 -1.233 -0.289 -0.019
H22 -0.309 1.554 1.772 -3.668 3.507 1.205
H23 1.458 -1.714 1.700 1.684 0.448 0.731
H24 0.413 -3.814 1.151 2.038 -3.242 0.224
H25 -3.247 -1.816 0.318 1.893 -0.378 0.216
H26 -2.097 0.366 0.828 -3.423 5.217 -0.665

**O=C(CCl)CC(=O)c1ccc(Cl)cc1**

Energy above the relaxed shape: 0.467 eV

atom x y z Fx Fy Fz
O1 -1.463 3.695 0.832 1.712 -1.408 0.437
C2 -0.646 2.792 1.092 -3.368 1.033 -0.852
C3 0.567 3.123 1.830 2.440 -0.471 0.005
Cl4 1.186 1.762 2.890 -0.361 0.576 -0.497
C5 -0.979 1.374 0.701 0.365 -0.230 -1.035
C6 0.091 0.848 -0.266 1.783 1.035 0.079
O7 0.970 1.602 -0.704 -1.303 -0.477 0.516
C8 0.158 -0.571 -0.622 -2.969 -1.189 1.507
C9 -0.845 -1.492 -0.157 0.019 2.416 0.416
C10 -0.869 -2.782 -0.532 -1.192 -3.252 0.181
C11 0.134 -3.290 -1.350 0.758 0.744 -0.163
Cl12 0.195 -4.936 -1.824 -0.209 -0.163 0.051
C13 1.139 -2.437 -1.778 -0.062 0.010 -0.345
C14 1.106 -1.080 -1.424 2.185 -0.489 -1.564
H15 1.393 3.323 1.097 -0.802 -0.124 0.721
H16 0.391 3.964 2.464 -0.030 0.466 0.314
H17 -1.062 0.733 1.580 0.052 0.024 -0.078
H18 -1.928 1.370 0.144 0.162 0.122 0.386
H19 -1.635 -1.125 0.488 0.067 -0.034 -0.041
H20 -1.645 -3.540 -0.195 0.897 1.397 -0.295
H21 1.894 -2.836 -2.448 0.035 0.232 0.183
H22 1.877 -0.411 -1.805 -0.180 -0.218 0.076

**N#C[C@@H](Cl)CCC=O**

Energy above the relaxed shape: 4.606 eV

atom x y z Fx Fy Fz
N1 -1.447 0.362 2.438 0.352 0.710 5.810
C2 -1.510 0.171 1.343 -0.799 0.034 -1.452
C3 -1.519 0.113 -0.017 1.972 -8.801 0.745
Cl4 -2.875 0.469 -0.774 -4.761 1.296 -2.368
C5 -0.391 0.645 -0.582 7.593 2.478 -5.608
C6 1.192 0.402 0.023 -3.153 -0.662 -1.268
C7 1.502 -1.094 -0.304 10.578 12.956 11.715
O8 1.093 -1.884 -0.886 -7.831 -11.878 -9.756
H9 -1.231 -1.257 -0.195 -1.171 3.288 0.561
H10 -0.534 1.686 -0.730 0.041 1.373 0.227
H11 -0.338 0.306 -1.721 -0.011 0.406 2.284
H12 1.112 0.508 1.118 0.385 -0.181 -0.386
H13 2.083 1.043 -0.360 -1.987 -0.906 0.310
H14 2.543 -1.260 0.322 -1.211 -0.113 -0.815

**CO/C=C/C=C\C=C\C=O**

Energy above the relaxed shape: 0.273 eV

atom x y z Fx Fy Fz
C1 0.077 -3.449 -0.556 0.548 -1.547 -1.276
O2 -1.249 -3.336 -0.167 -1.299 1.046 0.650
C3 -1.670 -2.073 0.151 -0.426 -1.218 -0.418
C4 -0.929 -0.969 0.063 -0.096 1.350 1.001
C5 -1.515 0.303 0.507 0.646 -0.257 -0.688
C6 -0.899 1.508 0.519 -0.614 0.757 0.381
C7 0.480 1.773 0.161 -1.490 -3.051 -0.257
C8 1.034 2.943 0.147 1.155 3.602 0.389
C9 2.454 3.117 -0.255 -0.893 1.191 0.615
O10 3.179 2.235 -0.604 0.766 -1.108 -0.469
H11 0.201 -4.535 -0.746 0.088 0.684 -0.074
H12 0.288 -2.897 -1.489 -0.062 -0.097 0.443
H13 0.775 -3.195 0.216 0.310 0.492 0.508
H14 -2.738 -2.053 0.431 0.791 -0.085 -0.146
H15 0.126 -0.975 -0.158 -0.029 -0.194 -0.221
H16 -2.551 0.277 0.789 -0.308 -0.052 0.106
H17 -1.517 2.387 0.817 0.638 -0.749 -0.184
H18 1.092 0.932 -0.169 -0.089 0.161 0.100
H19 0.503 3.865 0.489 0.424 -0.892 -0.410
H20 2.836 4.154 -0.185 -0.060 -0.032 -0.052